Reaction energies, calculated (isolated molecules, 298.15 K, ±0.6 kcal/mol)

reaction: ΔH (kcal/mol); ΔG (kcal/mol)
CC(Cl)c1nccc(F)n1 + Cl = CCc1nccc(F)n1 + ClCl: 28.0; 27.2
CCc1ncc([N+](=O)[O-])c(F)n1 + O = CCc1nccc(F)n1 + O[N+](=O)[O-]: 20.5; 19.3
CC + Cc1nccc(F)n1 = CCc1nccc(F)n1 + C: -2.6; -1.3
CCc1ncc(Cl)c(F)n1 + Cl = CCc1nccc(F)n1 + ClCl: 25.1; 24.7